Reaction thermochemistry, computed (gas phase, 298.15 K, from a machine-learned potential, ±0.6 kcal/mol)

reaction	ΔH (kcal/mol)	Gibbs energy of reaction (kcal/mol)
CC(=[N+]=[N-])C(C)(C)O → C=C(C)C(C)=[N+]=[N-] + O	7.2	-4.0
CC(=[N+]=[N-])C(C)CO → C=C(C)C(C)=[N+]=[N-] + O	0.8	-9.9
CC(=NO)C(C)Cl + O → CC(=O)C(C)Cl + NO	12.3	10.5
CC(=O)C(C)(Cl)Cl + Cl → CC(=O)C(C)Cl + ClCl	27.5	26.6
CC(C)(Cl)C1C=COC=C1 + Cl → CC(C)C1C=COC=C1 + ClCl	33.8	32.7
CC(C)C1C=COC(Br)C1 → CC(C)C1C=COC=C1 + Br	14.9	3.6
CC(=O)C1CC1Br → CC(=O)C1C=C1 + Br	40.0	29.1
CC(=NO)C1C=C1 + O → CC(=O)C1C=C1 + NO	8.4	7.4
CC1CCC(Cl)C(N)N1 + Cl → CC1CCCC(N)N1 + ClCl	32.8	32.2
CC1CC(Cl)CC(N)N1 + Cl → CC1CCCC(N)N1 + ClCl	31.8	31.3
S=C(NBr)NC(Cl)Cl + Cl → S=C(NBr)NCCl + ClCl	26.7	25.6
OCNC(=S)NBr + Cl → S=C(NBr)NCCl + O	2.2	0.8
Cc1nc(O)[nH]c1[N+](=O)[O-] + O → Cc1c[nH]c(O)n1 + O[N+](=O)[O-]	30.4	29.3
Cc1nc(O)[nH]c1Cl + Cl → Cc1c[nH]c(O)n1 + ClCl	26.4	26.2
CCCC1CC1Cl + Cl → CCCC1CC1 + ClCl	28.6	28.3
CCCC(C)C → CCCC1CC1 + [H][H]	37.2	29.3
O=S1CCC(B(O)O)C1 + O → OB(O)C1CCSC1 + OO	52.3	50.5
OB(O)C1CCSC1Cl + Cl → OB(O)C1CCSC1 + ClCl	31.6	30.7
C=CCCN(C)C(Br)CBr → C=CCCN(C)C=C + BrBr	29.2	17.6
C=CCCN(C)CCCl → C=CCCN(C)C=C + Cl	7.3	-3.0
N + O=C(O)NF → NC(=O)NF + O	-0.8	-1.0
NC(=O)O + NF → NC(=O)NF + O	5.5	6.6
Nc1csc(F)n1 + 2 O → O=[N+]([O-])c1csc(F)n1 + 3 [H][H]	116.3	113.0
O=[N+]([O-])c1nc(F)sc1[N+](=O)[O-] + O → O=[N+]([O-])c1csc(F)n1 + O[N+](=O)[O-]	14.0	12.9